**Dissociation curves, computed (gas phase, molecules kept rigid in the shapes that they have in contact, zero with the same shapes far apart, ±0.1 kcal/mol)**

CC#CC[P@@H]S and NC=O (formamide), P···N:

distance (Å)	energy (kcal/mol)
3.28	-4.8
3.48	-6.2
3.68	-6.5
3.88	-6.3
4.08	-5.7
4.38	-4.6
4.68	-3.6
5.18	-2.2
5.68	-1.3
6.68	-0.5
7.68	-0.2
9.68	-0.1

COC (dimethyl ether) and [SiH4], O···Si:

distance (Å)	energy (kcal/mol)
2.54	-1.3
2.74	-2.9
2.94	-3.2
3.14	-3.0
3.34	-2.6
3.64	-1.9
3.94	-1.3
4.44	-0.7
4.94	-0.4
5.94	-0.1
6.94	-0.1
8.94	0.0

CN(C)CCN and CC(C)=O (acetone), N···C:

distance (Å)	energy (kcal/mol)
2.67	-3.7
2.87	-5.8
3.07	-6.3
3.27	-6.0
3.47	-5.3
3.77	-4.2
4.07	-3.3
4.57	-2.1
5.07	-1.4
6.07	-0.6
7.07	-0.3
9.07	-0.1

CCC/C=N/C and CS (methanethiol), N···S:

distance (Å)	energy (kcal/mol)
3.15	-2.7
3.35	-4.4
3.55	-4.8
3.75	-4.6
3.95	-4.1
4.25	-3.2
4.55	-2.5
5.05	-1.5
5.55	-1.0
6.55	-0.4
7.55	-0.2
9.55	-0.1

C[P@@H][C@@H]1CO1 and c1cc[nH]c1 (pyrrole), O···H:

distance (Å)	energy (kcal/mol)
1.56	-2.9
1.76	-6.6
1.96	-7.4
2.16	-7.0
2.36	-6.1
2.66	-4.7
2.96	-3.5
3.46	-2.1
3.96	-1.3
4.96	-0.6
5.96	-0.3
7.96	-0.1

Cc1ccccc1 (toluene) and NO (hydroxylamine), C···H:

distance (Å)	energy (kcal/mol)
2.05	-2.1
2.25	-4.1
2.45	-4.5
2.65	-4.3
2.85	-3.7
3.15	-2.9
3.45	-2.2
3.95	-1.3
4.45	-0.8
5.45	-0.3
6.45	-0.1
8.45	0.0